Electron affinities of radicals (computed, isolated molecules, 298.15 K, ±0.6 kcal/mol)

radical                          anion                             electron affinity (kcal/mol)
CSc1nc(C[O])cc(-c2ccccc2)n1      CSc1nc(C[O-])cc(-c2ccccc2)n1      59.1
[CH2]C(=O)Oc1cc(C#N)nc(SC)n1     [CH2-]C(=O)Oc1cc(C#N)nc(SC)n1     69.6
[CH2]S(=O)(=O)c1cc(C#N)nc(SC)n1  [CH2-]S(=O)(=O)c1cc(C#N)nc(SC)n1  72.8
CSc1nc(C([O])=O)cc(C(C)C)n1      CSc1nc(C(=O)[O-])cc(C(C)C)n1      90.3